# Interaction energies (computed, isolated molecules, molecules kept rigid in the shapes that they have in contact, zero with the same shapes far apart, ±0.4 kJ/mol)

## Br (hydrogen bromide) and S=C=S (carbon disulfide), Br···S

distance (Å),interaction energy (kJ/mol)
3.71,-3
3.91,-7
4.11,-8
4.31,-7
4.51,-6
4.81,-5
5.11,-4
5.61,-2
6.11,-1
7.11,0
8.11,0
10.11,0

## CC=O (acetaldehyde) and CC(N)=O (acetamide), C···O

distance (Å),interaction energy (kJ/mol)
2.41,-19
2.61,-31
2.81,-34
3.01,-32
3.21,-29
3.51,-23
3.81,-18
4.31,-12
4.81,-8
5.81,-4
6.81,-2
8.81,-1

## N[C@@H]1CS1 and Oc1ccccc1 (phenol), S···H

distance (Å),interaction energy (kJ/mol)
1.91,-22
2.11,-37
2.31,-40
2.51,-39
2.71,-34
3.01,-27
3.31,-20
3.81,-12
4.31,-7
5.31,-2
6.31,-1
8.31,0

## CC#CCF and Oc1ccccc1 (phenol), C···C

distance (Å),interaction energy (kJ/mol)
2.94,-22
3.14,-31
3.34,-33
3.54,-32
3.74,-29
4.04,-23
4.34,-18
4.84,-12
5.34,-7
6.34,-3
7.34,-2
9.34,-1

## CCl (chloromethane) and c1ccc2ccccc2c1 (naphthalene), Cl···C

distance (Å),interaction energy (kJ/mol)
3.27,-10
3.47,-16
3.67,-18
3.87,-17
4.07,-15
4.37,-12
4.67,-9
5.17,-6
5.67,-4
6.67,-2
7.67,-1
9.67,0

## S[C@@H]1C=N1 and O (water), C···O

distance (Å),interaction energy (kJ/mol)
2.59,-6
2.79,-17
2.99,-20
3.19,-19
3.39,-16
3.69,-12
3.99,-9
4.49,-6
4.99,-4
5.99,-2
6.99,-1
8.99,0